Reaction thermochemistry, computed (isolated molecules, 298.15 K, ±0.7 kcal/mol):

reaction	type	ΔH (kcal/mol)
CC1CC(N(C)C)CCC1O = CC1CC(N(C)C)CCC1=O + hydrogen, [H][H]	reverse of the hydrogenation of the C=O bond	13.4
CC1CC(N)CC(Cl)C1=O + hydrogen chloride, Cl = CC1CC(N)CCC1=O + chlorine, ClCl	reverse of the chlorination of a saturated carbon	28.5
CC1CC(O)CCC1=NO + water, O = CC1CC(O)CCC1=O + hydroxylamine, NO	reverse of the oxime formation	10.3
CC1CC(S(C)(=O)=O)CCC1=NO + water, O = CC1CC(S(C)(=O)=O)CCC1=O + hydroxylamine, NO	reverse of the oxime formation	11.0
COC1(O)CCC([N+](=O)[O-])CC1C = CC1CC([N+](=O)[O-])CCC1=O + methanol, CO	reverse of the addition of methanol to the carbonyl group	11.2
CC1CCC(=O)C(C)C1 + fluoroform, FC(F)F = CC1CCC(=O)C(C(F)(F)F)C1 + methane, C	reverse of the exchange of groups with methane	-5.2
CC1CCC(=O)C(Cl)(C(N)=O)C1 + hydrogen chloride, Cl = CC1CCC(=O)C(C(N)=O)C1 + chlorine, ClCl	reverse of the chlorination of a saturated carbon	26.2
CC1CCC(O)C(C)C1 = CC1CCC(=O)C(C)C1 + hydrogen, [H][H]	reverse of the hydrogenation of the C=O bond	14.8